## Conformers, computed (gas phase, atoms numbered as in the SMILES, hydrogens last, ±0.4 kJ/mol)

### C1C[C@@H]2C[C@@H](CN[C@@H]3CCOCSC3)CC[C@H]2CN1

conformer	shape	ΔE (kJ/mol)
1	C4-C5-C6-N7 -61°; C5-C6-N7-C8 176°; C6-N7-C8-C9 -166°	0.00
2	C4-C5-C6-N7 -171°; C5-C6-N7-C8 179°; C6-N7-C8-C9 -166°	0.03
3	C4-C5-C6-N7 -177°; C5-C6-N7-C8 175°; C6-N7-C8-C9 -75°	6.15
4	C4-C5-C6-N7 -173°; C5-C6-N7-C8 62°; C6-N7-C8-C9 58°	7.65
5	C4-C5-C6-N7 -64°; C5-C6-N7-C8 179°; C6-N7-C8-C9 -167°	7.84

### C=CO[C@@H](/C=C/[S@](C)=O)c1ccc(Cl)cc1

conformer	shape	ΔE (kJ/mol)
1	C1-C2-O3-C4 3°; C2-O3-C4-C5 165°; O3-C4-C5-C6 2°; C5-C6-S7-C8 119°; O3-C4-C10-C11 -35°	0.00
2	C1-C2-O3-C4 3°; C2-O3-C4-C5 162°; O3-C4-C5-C6 132°; C5-C6-S7-C8 119°; O3-C4-C10-C11 149°	1.71
3	C1-C2-O3-C4 -6°; C2-O3-C4-C5 80°; O3-C4-C5-C6 7°; C5-C6-S7-C8 118°; O3-C4-C10-C11 -41°	3.26
4	C1-C2-O3-C4 165°; C2-O3-C4-C5 171°; O3-C4-C5-C6 3°; C5-C6-S7-C8 119°; O3-C4-C10-C11 132°	5.18
5	C1-C2-O3-C4 -1°; C2-O3-C4-C5 79°; O3-C4-C5-C6 132°; C5-C6-S7-C8 117°; O3-C4-C10-C11 143°	6.25

### C=CO[C@@H](/C=C\[S@@](C)=O)c1ccc(Cl)cc1

conformer	shape	ΔE (kJ/mol)
1	C1-C2-O3-C4 3°; C2-O3-C4-C5 77°; O3-C4-C5-C6 -147°; C5-C6-S7-C8 -114°; O3-C4-C10-C11 -35°	0.00
2	C1-C2-O3-C4 170°; C2-O3-C4-C5 171°; O3-C4-C5-C6 -143°; C5-C6-S7-C8 -117°; O3-C4-C10-C11 150°	4.79
3	C1-C2-O3-C4 -163°; C2-O3-C4-C5 75°; O3-C4-C5-C6 -143°; C5-C6-S7-C8 -116°; O3-C4-C10-C11 149°	6.71
4	C1-C2-O3-C4 4°; C2-O3-C4-C5 78°; O3-C4-C5-C6 -135°; C5-C6-S7-C8 146°; O3-C4-C10-C11 -6°	7.10

### O=C=NCB(O)O

conformer	shape	ΔE (kJ/mol)
1	C2-N3-C4-B5 -177°; N3-C4-B5-O6 179°; C4-B5-O6-H10 180°; C4-B5-O7-H11 0°; hydrogen bond O7-H···N3 2.28 Å	0.00
2	C2-N3-C4-B5 3°; N3-C4-B5-O6 -178°; C4-B5-O6-H10 1°; C4-B5-O7-H11 -180°	9.96
3	C2-N3-C4-B5 179°; N3-C4-B5-O6 180°; C4-B5-O6-H10 0°; C4-B5-O7-H11 0°; hydrogen bond O7-H···N3 2.27 Å	12.13
4	C2-N3-C4-B5 11°; N3-C4-B5-O6 176°; C4-B5-O6-H10 179°; C4-B5-O7-H11 -180°	17.18

### NC(=O)c1cc(C2CC2)nc(C(=O)O)n1

conformer	shape	ΔE (kJ/mol)
1	H16-N1-C2-O3 179°; N1-C2-C4-C5 -179°; C5-C6-C7-C8 -144°; N10-C11-C12-O13 -179°; C11-C12-O14-H24 0°; hydrogen bond O14-H···N10 1.98 Å	0.00
2	H16-N1-C2-O3 180°; N1-C2-C4-C5 -180°; C5-C6-C7-C8 -35°; N10-C11-C12-O13 -180°; C11-C12-O14-H24 0°; hydrogen bond O14-H···N10 1.98 Å	4.17
3	H16-N1-C2-O3 0°; N1-C2-C4-C5 180°; C5-C6-C7-C8 34°; N10-C11-C12-O13 -179°; C11-C12-O14-H24 -180°	15.76
4	H16-N1-C2-O3 -1°; N1-C2-C4-C5 180°; C5-C6-C7-C8 34°; N10-C11-C12-O13 0°; C11-C12-O14-H24 0°; hydrogen bond O14-H···N15 2.00 Å	16.20
5	H16-N1-C2-O3 -179°; N1-C2-C4-C5 180°; C5-C6-C7-C8 34°; N10-C11-C12-O13 -1°; C11-C12-O14-H24 180°	17.33

### NC/N=C\CS

conformer	shape	ΔE (kJ/mol)
1	H7-N1-C2-N3 59°; N1-C2-N3-C4 -168°; N3-C4-C5-S6 115°; C4-C5-S6-H14 -59°	0.00
2	H7-N1-C2-N3 55°; N1-C2-N3-C4 175°; N3-C4-C5-S6 -88°; C4-C5-S6-H14 -55°	2.17
3	H7-N1-C2-N3 59°; N1-C2-N3-C4 75°; N3-C4-C5-S6 -104°; C4-C5-S6-H14 66°	2.31
4	H7-N1-C2-N3 -62°; N1-C2-N3-C4 163°; N3-C4-C5-S6 -93°; C4-C5-S6-H14 -171°	4.60